## Computed conformers (gas phase, atoms numbered as in the SMILES, hydrogens last, ±0.4 kJ/mol)

### O=C(N[C@H]1CO[C@@H](C(F)(F)F)CCO1)N[C@H]1CNC[C@@H]2SCS[C@H]12

conformer,shape,ΔE (kJ/mol)
1,O1-C2-N3-C4 -2°; C2-N3-C4-C5 142°; O6-C7-C8-F9 179°; O1-C2-N15-C16 14°; C2-N15-C16-C17 94°; N15 on C16 axial; S21 on C20 equatorial; S23 on C24 axial,0.00
2,O1-C2-N3-C4 173°; C2-N3-C4-C5 -59°; O6-C7-C8-F9 -59°; O1-C2-N15-C16 -11°; C2-N15-C16-C17 110°; N15 on C16 equatorial; S21 on C20 axial; S23 on C24 equatorial; hydrogen bond N15-H···O14 2.14 Å; hydrogen bond N15-H···O6 2.28 Å,9.52
3,O1-C2-N3-C4 -136°; C2-N3-C4-C5 131°; O6-C7-C8-F9 179°; O1-C2-N15-C16 -133°; C2-N15-C16-C17 107°; N15 on C16 axial; S21 on C20 equatorial; S23 on C24 axial,13.00
4,O1-C2-N3-C4 -168°; C2-N3-C4-C5 -68°; O6-C7-C8-F9 -60°; O1-C2-N15-C16 6°; C2-N15-C16-C17 -65°; N15 on C16 equatorial; S21 on C20 axial; S23 on C24 equatorial; hydrogen bond N15-H···O14 2.26 Å; hydrogen bond N15-H···O6 2.17 Å,15.41
5,O1-C2-N3-C4 -8°; C2-N3-C4-C5 71°; O6-C7-C8-F9 -57°; O1-C2-N15-C16 -16°; C2-N15-C16-C17 139°; N15 on C16 equatorial; S21 on C20 axial; S23 on C24 equatorial,21.40

### O=C(N[C@H]1CO[C@](Cl)([N+](=O)[O-])C1)c1cnnnc1

conformer,shape,ΔE (kJ/mol)
1,O1-C2-N3-C4 4°; C2-N3-C4-C5 80°; O6-C7-N9-O10 128°; O1-C2-C13-C14 165°,0.00
2,O1-C2-N3-C4 -6°; C2-N3-C4-C5 173°; O6-C7-N9-O10 135°; O1-C2-C13-C14 -159°,1.77
3,O1-C2-N3-C4 -9°; C2-N3-C4-C5 172°; O6-C7-N9-O10 -49°; O1-C2-C13-C14 162°,2.32
4,O1-C2-N3-C4 0°; C2-N3-C4-C5 -59°; O6-C7-N9-O10 -30°; O1-C2-C13-C14 -157°,10.11
5,O1-C2-N3-C4 -3°; C2-N3-C4-C5 164°; O6-C7-N9-O10 -23°; O1-C2-C13-C14 -159°,11.08